# Computed binding of pairs of molecules (gas phase, best geometry found, against the relaxed molecules far apart, from a machine-learned potential, ±0.1 kcal/mol)

pair: interaction energy (kcal/mol)
- [O-][N+]#CBr with C#C: -2.9
- CC1=C[C@@H]1C with CSC: -3.6
- CC(C)=S with CC#N: -5.3
- O=C(O)CBr with CNC: -5.7
- [C-]#N with c1ccccc1: -8.2
- CNC with BrBr: -12.3